Conformers, computed (isolated molecules, atoms numbered as in the SMILES, hydrogens last, ±0.4 kJ/mol)

CC(C)/C=C\C(=O)Cc1ccc(C(F)(F)F)cc1:

conformer: shape | ΔE (kJ/mol)
1: C1-C2-C4-C5 -144°; C4-C5-C6-O7 -14°; C5-C6-C8-C9 -69°; C6-C8-C9-C10 113°; C11-C12-C13-F14 -139° | 0.00
2: C1-C2-C4-C5 -143°; C4-C5-C6-O7 -17°; C5-C6-C8-C9 -68°; C6-C8-C9-C10 -67°; C11-C12-C13-F14 -134° | 0.15
3: C1-C2-C4-C5 -141°; C4-C5-C6-O7 -14°; C5-C6-C8-C9 -60°; C6-C8-C9-C10 -62°; C11-C12-C13-F14 -97° | 0.50
4: C1-C2-C4-C5 -144°; C4-C5-C6-O7 -18°; C5-C6-C8-C9 -175°; C6-C8-C9-C10 111°; C11-C12-C13-F14 -105° | 2.43
5: C1-C2-C4-C5 142°; C4-C5-C6-O7 20°; C5-C6-C8-C9 173°; C6-C8-C9-C10 71°; C11-C12-C13-F14 -89° | 2.54

CC(C)/C=C\C(=O)Cc1ccc(N)cc1:

1: C1-C2-C4-C5 144°; C4-C5-C6-O7 17°; C5-C6-C8-C9 -72°; C6-C8-C9-C10 -61°; C11-C12-N13-H29 -27° | 0.00
2: C1-C2-C4-C5 143°; C4-C5-C6-O7 20°; C5-C6-C8-C9 -73°; C6-C8-C9-C10 -67°; C11-C12-N13-H29 27° | 0.12
3: C1-C2-C4-C5 -92°; C4-C5-C6-O7 13°; C5-C6-C8-C9 65°; C6-C8-C9-C10 -117°; C11-C12-N13-H29 -27° | 0.38
4: C1-C2-C4-C5 -145°; C4-C5-C6-O7 -13°; C5-C6-C8-C9 -66°; C6-C8-C9-C10 -64°; C11-C12-N13-H29 156° | 0.43

CC(C)CC(=O)/C=C/B(O)O:

1: C1-C2-C4-C5 -167°; C2-C4-C5-O6 9°; C4-C5-C7-C8 -2°; C7-C8-B9-O10 178°; C8-B9-O10-H23 -180° | 0.00
2: C1-C2-C4-C5 61°; C2-C4-C5-O6 -109°; C4-C5-C7-C8 -177°; C7-C8-B9-O10 0°; C8-B9-O10-H23 180° | 1.60
3: C1-C2-C4-C5 -176°; C2-C4-C5-O6 -101°; C4-C5-C7-C8 5°; C7-C8-B9-O10 174°; C8-B9-O10-H23 180° | 1.72

CC(C)CC(=O)/C=C/C(C)(C)C:

1: C1-C2-C4-C5 70°; C2-C4-C5-O6 9°; C4-C5-C7-C8 -1°; C7-C8-C9-C10 -1° | 0.00
2: C1-C2-C4-C5 -167°; C2-C4-C5-O6 9°; C4-C5-C7-C8 -179°; C7-C8-C9-C10 -120° | 0.66
3: C1-C2-C4-C5 176°; C2-C4-C5-O6 101°; C4-C5-C7-C8 -5°; C7-C8-C9-C10 -121° | 1.37
4: C1-C2-C4-C5 -175°; C2-C4-C5-O6 -108°; C4-C5-C7-C8 -179°; C7-C8-C9-C10 119° | 2.46
5: C1-C2-C4-C5 171°; C2-C4-C5-O6 -64°; C4-C5-C7-C8 -5°; C7-C8-C9-C10 -1° | 2.51

CC(C)CC(=O)/C=C/C1CC1:

1: C1-C2-C4-C5 70°; C2-C4-C5-O6 9°; C4-C5-C7-C8 -1°; C7-C8-C9-C10 33° | 0.00
2: C1-C2-C4-C5 -69°; C2-C4-C5-O6 -11°; C4-C5-C7-C8 -1°; C7-C8-C9-C10 -76° | 0.30
3: C1-C2-C4-C5 -69°; C2-C4-C5-O6 -13°; C4-C5-C7-C8 180°; C7-C8-C9-C10 -40° | 0.58
4: C1-C2-C4-C5 -70°; C2-C4-C5-O6 -8°; C4-C5-C7-C8 176°; C7-C8-C9-C10 -78° | 0.83
5: C1-C2-C4-C5 -173°; C2-C4-C5-O6 -108°; C4-C5-C7-C8 -179°; C7-C8-C9-C10 -48° | 2.48

CC(C)CC(=O)/C=C\C1CC1:

1: C1-C2-C4-C5 -71°; C2-C4-C5-O6 -10°; C4-C5-C7-C8 -179°; C7-C8-C9-C10 -147° | 0.00
2: C1-C2-C4-C5 -70°; C2-C4-C5-O6 -11°; C4-C5-C7-C8 177°; C7-C8-C9-C10 147° | 0.02
3: C1-C2-C4-C5 -59°; C2-C4-C5-O6 109°; C4-C5-C7-C8 171°; C7-C8-C9-C10 146° | 1.72
4: C1-C2-C4-C5 63°; C2-C4-C5-O6 -84°; C4-C5-C7-C8 180°; C7-C8-C9-C10 -146° | 6.83